**Calculated proton affinity by substituent (isolated molecules, 298.15 K, ±2 kJ/mol)**

substituent: molecule, product, proton affinity (kJ/mol)
- H: CC(=O)OC(C)C(C)C, CC(=O)[OH+]C(C)C(C)C, 776
- silyl: CC(=O)OC(C[SiH3])C(C)C, CC(=O)[OH+]C(C[SiH3])C(C)C, 779
- methyl: CCC(OC(C)=O)C(C)C, CCC([OH+]C(C)=O)C(C)C, 779
- isopropyl: CC(=O)OC(CC(C)C)C(C)C, CC(=O)[OH+]C(CC(C)C)C(C)C, 784
- phenoxy: CC(=O)OC(COc1ccccc1)C(C)C, CC(=O)[OH+]C(COc1ccccc1)C(C)C, 802
- isopropenyl: C=C(C)CC(OC(C)=O)C(C)C, C=C(C)CC([OH+]C(C)=O)C(C)C, 803